**Conformers, computed (gas phase, atoms numbered as in the SMILES, hydrogens last, ±0.004 eV)**

CC(=O)O/C(=C\c1ccc(N)cc1)C1CC1:

conformer: shape | relative energy (eV)
1: C1-C2-O4-C5 -175°; C2-O4-C5-C6 79°; C5-C6-C7-C8 33°; C9-C10-N11-H23 -156°; O4-C5-C14-C15 36° | 0.000
2: C1-C2-O4-C5 180°; C2-O4-C5-C6 -109°; C5-C6-C7-C8 161°; C9-C10-N11-H23 -157°; O4-C5-C14-C15 76° | 0.011
3: C1-C2-O4-C5 -178°; C2-O4-C5-C6 -114°; C5-C6-C7-C8 165°; C9-C10-N11-H23 -156°; O4-C5-C14-C15 144° | 0.012
4: C1-C2-O4-C5 179°; C2-O4-C5-C6 112°; C5-C6-C7-C8 -163°; C9-C10-N11-H23 -26°; O4-C5-C14-C15 -145° | 0.013

CCOc1nncnc1COCO[C@@]1(F)OC[C@H](N)S1:

1: C1-C2-O3-C4 79°; C2-O3-C4-N5 4°; N8-C9-C10-O11 -11°; C9-C10-O11-C12 -70°; C10-O11-C12-O13 -64° | 0.000
2: C1-C2-O3-C4 -180°; C2-O3-C4-N5 -1°; N8-C9-C10-O11 -6°; C9-C10-O11-C12 80°; C10-O11-C12-O13 64° | 0.057
3: C1-C2-O3-C4 -80°; C2-O3-C4-N5 -2°; N8-C9-C10-O11 -11°; C9-C10-O11-C12 74°; C10-O11-C12-O13 120° | 0.071
4: C1-C2-O3-C4 80°; C2-O3-C4-N5 1°; N8-C9-C10-O11 111°; C9-C10-O11-C12 149°; C10-O11-C12-O13 67° | 0.092
5: C1-C2-O3-C4 -79°; C2-O3-C4-N5 -4°; N8-C9-C10-O11 111°; C9-C10-O11-C12 157°; C10-O11-C12-O13 64° | 0.095

COC(=O)CCCCC=O:

1: C1-O2-C3-O4 -1°; O2-C3-C5-C6 169°; C3-C5-C6-C7 -69°; C5-C6-C7-C8 180°; C6-C7-C8-C9 71° | 0.000
2: C1-O2-C3-O4 1°; O2-C3-C5-C6 -163°; C3-C5-C6-C7 70°; C5-C6-C7-C8 -178°; C6-C7-C8-C9 -177° | 0.015
3: C1-O2-C3-O4 0°; O2-C3-C5-C6 -179°; C3-C5-C6-C7 -179°; C5-C6-C7-C8 -180°; C6-C7-C8-C9 179° | 0.025
4: C1-O2-C3-O4 0°; O2-C3-C5-C6 59°; C3-C5-C6-C7 59°; C5-C6-C7-C8 178°; C6-C7-C8-C9 -72° | 0.042
5: C1-O2-C3-O4 3°; O2-C3-C5-C6 72°; C3-C5-C6-C7 63°; C5-C6-C7-C8 -177°; C6-C7-C8-C9 73° | 0.043

FC(F)c1cccc(CSc2ccccn2)c1:

1: F1-C2-C4-C5 -147°; C7-C8-C9-S10 69°; C8-C9-S10-C11 73°; C9-S10-C11-C12 -167° | 0.000
2: F1-C2-C4-C5 37°; C7-C8-C9-S10 72°; C8-C9-S10-C11 78°; C9-S10-C11-C12 -170° | 0.007
3: F1-C2-C4-C5 26°; C7-C8-C9-S10 110°; C8-C9-S10-C11 -78°; C9-S10-C11-C12 170° | 0.012
4: F1-C2-C4-C5 36°; C7-C8-C9-S10 -114°; C8-C9-S10-C11 74°; C9-S10-C11-C12 -165° | 0.016
5: F1-C2-C4-C5 151°; C7-C8-C9-S10 91°; C8-C9-S10-C11 -180°; C9-S10-C11-C12 -179° | 0.036

CC[C@@H]1N[C@@H]1CO:

1: C1-C2-C3-N4 -77°; N4-C5-C6-O7 -15°; C5-C6-O7-H18 23°; hydrogen bond O7-H···N4 2.04 Å | 0.000
2: C1-C2-C3-N4 153°; N4-C5-C6-O7 66°; C5-C6-O7-H18 -54° | 0.016
3: C1-C2-C3-N4 -82°; N4-C5-C6-O7 68°; C5-C6-O7-H18 -55° | 0.016
4: C1-C2-C3-N4 -78°; N4-C5-C6-O7 -154°; C5-C6-O7-H18 57° | 0.063

CC[C@@H]1N[C@H]1CO:

1: C1-C2-C3-N4 160°; N4-C5-C6-O7 33°; C5-C6-O7-H18 -41°; hydrogen bond O7-H···N4 2.16 Å | 0.000
2: C1-C2-C3-N4 -78°; N4-C5-C6-O7 33°; C5-C6-O7-H18 -41°; hydrogen bond O7-H···N4 2.15 Å | 0.002
3: C1-C2-C3-N4 163°; N4-C5-C6-O7 -69°; C5-C6-O7-H18 55° | 0.033
4: C1-C2-C3-N4 -75°; N4-C5-C6-O7 -68°; C5-C6-O7-H18 55° | 0.036
5: C1-C2-C3-N4 160°; N4-C5-C6-O7 157°; C5-C6-O7-H18 -59° | 0.097